**Vibrations (calculated, isolated molecules, harmonic)**

**CN(C)c1cc(/N=N/[C@H]2C[C@@H]3CCCCC[C@H]32)ncn1, C15H23N5**

Harmonic vibrations (cm^-1): 13, 30, 41, 60, 79, 85, 112, 125, 128, 144, 188, 216, 233, 259, 269, 276, 285, 328, 342, 368, 398, 410, 453, 481, 498, 501, 550, 564, 572, 642, 700, 728, 736, 782, 790, 797, 837, 855, 863, 884, 913, 927, 934, 945, 972, 990, 999, 1002, 1033, 1036, 1046, 1063, 1088, 1090, 1106, 1126, 1134, 1155, 1158, 1176, 1176, 1214, 1221, 1229, 1233, 1241, 1249, 1265, 1273, 1286, 1309, 1311, 1314, 1327, 1340, 1359, 1372, 1374, 1380, 1385, 1389, 1401, 1419, 1445, 1448, 1479, 1482, 1487, 1491, 1494, 1498, 1500, 1502, 1508, 1513, 1521, 1558, 1581, 1591, 1638, 3006, 3009, 3015, 3017, 3019, 3027, 3030, 3037, 3047, 3059, 3061, 3065, 3070, 3074, 3086, 3088, 3091, 3108, 3125, 3144, 3177, 3183, 3245
Zero-point energy: 981.6 kJ/mol
Entropy at 298.15 K (vibrations below 60 cm^-1 counted as 60): 593.9 J/(mol K)
Rotational constants (GHz): 0.644, 0.148, 0.139

**CN(C)c1cc(NC#COCNN)cc(CN)c1F, C12H18FN5O**

Harmonic vibrations (cm^-1): 8, 16, 28, 51, 67, 72, 82, 94, 146, 160, 175, 182, 209, 219, 234, 277, 278, 298, 304, 314, 327, 335, 360, 377, 382, 387, 414, 435, 487, 503, 528, 588, 628, 633, 644, 680, 751, 771, 788, 798, 841, 852, 871, 897, 905, 925, 934, 1006, 1019, 1054, 1082, 1105, 1125, 1160, 1168, 1172, 1179, 1228, 1237, 1248, 1274, 1282, 1306, 1323, 1332, 1343, 1370, 1396, 1404, 1412, 1442, 1447, 1476, 1488, 1495, 1497, 1505, 1511, 1524, 1525, 1536, 1548, 1649, 1664, 1667, 1678, 2356, 2959, 2977, 3060, 3086, 3089, 3096, 3109, 3134, 3177, 3188, 3192, 3198, 3469, 3482, 3498, 3582, 3594, 3647
Zero-point energy: 801.6 kJ/mol
Entropy at 298.15 K (vibrations below 60 cm^-1 counted as 60): 623.8 J/(mol K)
Rotational constants (GHz): 0.621, 0.175, 0.143

**CN(C)c1cc(NC(=O)c2c[nH]cn2)c(Br)cc1/C=N/O, C13H14BrN5O2**

Harmonic vibrations (cm^-1): 23, 28, 56, 58, 70, 83, 93, 113, 133, 157, 166, 188, 201, 219, 235, 257, 273, 306, 313, 344, 348, 376, 406, 427, 428, 443, 500, 511, 558, 591, 599, 638, 646, 671, 681, 699, 738, 755, 766, 814, 851, 861, 901, 907, 924, 944, 948, 981, 986, 988, 1036, 1078, 1088, 1123, 1128, 1152, 1176, 1182, 1203, 1233, 1250, 1271, 1279, 1291, 1307, 1338, 1355, 1367, 1430, 1445, 1449, 1461, 1480, 1492, 1503, 1508, 1513, 1530, 1533, 1562, 1603, 1626, 1643, 1675, 1742, 2974, 2976, 3086, 3087, 3137, 3138, 3145, 3213, 3264, 3267, 3296, 3529, 3673, 3843
Zero-point energy: 705.1 kJ/mol
Entropy at 298.15 K (vibrations below 60 cm^-1 counted as 60): 619.5 J/(mol K)
Rotational constants (GHz): 0.387, 0.139, 0.103

**CN(C)c1cc(NC(=O)c2c[nH]cn2)c(Br)cc1/C=N\O, C13H14BrN5O2**

Harmonic vibrations (cm^-1): 24, 29, 50, 58, 62, 86, 104, 117, 133, 157, 175, 182, 205, 222, 231, 260, 293, 306, 317, 324, 376, 389, 427, 435, 462, 491, 498, 558, 560, 594, 599, 639, 672, 684, 702, 719, 745, 756, 766, 814, 851, 866, 883, 908, 922, 927, 943, 948, 957, 983, 1037, 1079, 1089, 1124, 1128, 1148, 1176, 1182, 1200, 1232, 1250, 1280, 1294, 1302, 1332, 1338, 1356, 1367, 1386, 1441, 1448, 1461, 1479, 1492, 1502, 1507, 1512, 1530, 1534, 1556, 1603, 1626, 1642, 1691, 1743, 2975, 2976, 3087, 3088, 3138, 3148, 3176, 3248, 3265, 3268, 3296, 3527, 3673, 3842
Zero-point energy: 706.9 kJ/mol
Entropy at 298.15 K (vibrations below 60 cm^-1 counted as 60): 615.3 J/(mol K)
Rotational constants (GHz): 0.374, 0.149, 0.108

**CN(C)c1cc(NN)ncn1, C6H11N5**

Harmonic vibrations (cm^-1): 68, 81, 112, 143, 159, 168, 191, 242, 252, 292, 364, 430, 475, 515, 525, 563, 706, 712, 764, 805, 820, 903, 986, 998, 1004, 1037, 1091, 1134, 1161, 1180, 1216, 1244, 1307, 1326, 1341, 1367, 1395, 1444, 1448, 1471, 1496, 1501, 1508, 1518, 1526, 1562, 1604, 1650, 1714, 3000, 3010, 3084, 3104, 3142, 3174, 3180, 3219, 3471, 3547, 3630
Zero-point energy: 485.0 kJ/mol
Entropy at 298.15 K (vibrations below 60 cm^-1 counted as 60): 435.9 J/(mol K)
Rotational constants (GHz): 2.605, 0.669, 0.539

**CN(C)c1cc(NO)c2ccccc2c1C(C)(C)C, C16H22N2O**

Harmonic vibrations (cm^-1): 30, 71, 81, 93, 126, 146, 147, 171, 178, 190, 203, 227, 240, 261, 269, 290, 311, 326, 340, 347, 372, 396, 414, 427, 440, 456, 464, 478, 529, 578, 591, 608, 625, 659, 671, 722, 770, 798, 804, 830, 872, 878, 884, 892, 938, 945, 966, 979, 986, 1013, 1040, 1052, 1058, 1065, 1075, 1078, 1101, 1121, 1155, 1179, 1182, 1196, 1215, 1229, 1242, 1255, 1263, 1296, 1318, 1367, 1379, 1396, 1404, 1405, 1416, 1437, 1442, 1451, 1470, 1477, 1481, 1486, 1488, 1497, 1500, 1503, 1506, 1515, 1518, 1531, 1532, 1558, 1606, 1654, 1670, 2951, 2954, 3031, 3035, 3041, 3063, 3065, 3099, 3102, 3113, 3127, 3138, 3147, 3160, 3173, 3182, 3192, 3208, 3244, 3274, 3505, 3829
Zero-point energy: 929.9 kJ/mol
Entropy at 298.15 K (vibrations below 60 cm^-1 counted as 60): 571.9 J/(mol K)
Rotational constants (GHz): 0.448, 0.377, 0.227